# Calculated geometry (gas phase, Å, at the energy minimum)

## COc1ccc(CC=C=CC(C)=O)cc1, C13H14O2

Rotational constants (GHz): 0.781, 0.399, 0.317

29
COc1ccc(CC=C=CC(C)=O)cc1 C13H14O2
H -3.6573 1.6796 -0.2786
C 3.2478 -2.7935 -0.7125
C -2.7075 1.1570 -0.3231
C 0.0614 3.0942 1.2371
H -3.1718 -0.3656 1.0849
C 0.7653 -1.2097 1.3995
H 0.7647 3.7326 1.7613
C -0.5380 -0.7485 1.3449
C -1.6564 1.8059 -0.7485
C -0.7132 -1.4647 -0.9268
C -0.5849 2.4452 -1.1582
H -1.2824 -1.5659 -1.8423
C -2.6863 -0.2932 0.1095
H -0.3146 2.4692 -2.2064
H 0.1719 2.0629 1.5735
H 2.7352 -3.7038 -1.0278
H 3.2757 -2.0860 -1.5427
C 1.3425 -1.8045 0.2755
O 1.2876 3.7671 -0.6952
H -3.3001 -0.8715 -0.5848
C 0.3360 3.1642 -0.2411
H 4.2605 -3.0357 -0.4091
C -1.2998 -0.8658 0.1792
O 2.6266 -2.2232 0.4230
H 1.0187 -2.3981 -1.7730
H 1.3568 -1.1222 2.2998
H -0.9621 3.3987 1.4523
H -0.9752 -0.2878 2.2222
C 0.5988 -1.9372 -0.8926

## CCOc1cc(C=O)ns1, C6H7NO2S

Rotational constants (GHz): 1.997, 0.692, 0.517

17
CCOc1cc(C=O)ns1 C6H7NO2S
O 2.3846 1.1084 -2.9925
C -2.4469 0.5350 2.0886
C 1.8474 -0.6057 -1.4530
H -3.1423 -0.2838 1.9192
H -3.0016 1.4714 2.0739
C 0.3012 -0.8261 0.1930
H 0.4105 1.0096 -1.0027
C -1.3868 0.5587 1.0201
C 0.7738 0.0226 -0.7736
H -0.6712 1.3676 1.1797
O -0.6853 -0.6916 1.0812
S 1.2128 -2.2896 0.1672
H -1.8194 0.6667 0.0235
N 2.1916 -1.8226 -1.0690
C 2.6134 0.0017 -2.5609
H -1.9958 0.4137 3.0707
H 3.4141 -0.6359 -2.9653

## CS(=O)(=O)c1cocc1C(N)=O, C6H7NO4S

Rotational constants (GHz): 1.222, 0.767, 0.530

19
CS(=O)(=O)c1cocc1C(N)=O C6H7NO4S
N -2.1094 -0.3876 -0.8656
C -1.9627 0.6539 -0.0100
H -0.3217 -2.1380 0.4966
O -2.8986 1.2033 0.5428
H -3.0555 -0.6057 -1.1244
C -0.5696 1.1010 0.2635
S 1.2440 -0.9336 -0.7747
H -0.9782 3.0274 1.2852
C 0.7551 -2.1928 0.3566
O 2.6718 -0.9063 -0.8449
H 1.2889 -2.0504 1.2912
C 0.7363 0.5412 -0.0007
C 1.6424 1.4215 0.4974
O 0.4723 -1.1060 -1.9764
O 1.0141 2.4833 1.0410
H 1.0331 -3.1366 -0.1082
H 2.7162 1.4104 0.5178
H -1.3602 -0.6587 -1.4866
C -0.3183 2.2735 0.8993

## N/C(O)=C\C(=O)Cc1ccc(F)cc1, C10H10FNO2

Rotational constants (GHz): 1.405, 0.304, 0.295

24
N/C(O)=C\C(=O)Cc1ccc(F)cc1 C10H10FNO2
H -1.5788 -3.4412 2.7445
C 1.5497 -0.3557 -0.3365
C 0.7566 -1.2164 0.6319
H -2.0171 -3.5833 -0.5479
C -0.2382 2.5730 -1.9988
C -1.0453 -2.8416 0.8870
F -1.0497 4.5748 -1.0796
H -0.1682 3.7205 1.1893
C 0.6459 1.8290 0.5354
C -0.2398 -2.0761 0.0760
H 2.5362 -0.2039 0.0998
O -2.0019 -3.6568 0.4094
O 0.9787 -1.1065 1.8470
H -0.3814 -2.1189 -0.9933
H -0.5875 2.8831 -2.9722
H 1.6635 -0.8643 -1.2934
C 0.8589 0.9704 -0.5454
H 0.5676 0.7010 -2.6526
H 0.9809 1.5305 1.5195
C 0.4086 1.3553 -1.8055
C -0.4280 3.3949 -0.9059
C 0.0014 3.0466 0.3628
H -0.2495 -2.2569 2.6153
N -0.9627 -2.8576 2.2131

## CC(=O)N[C@@H](O)ONC[C@@H](CC(=O)O)OC(=O)n1ncnn1, C9H14N6O7

Rotational constants (GHz): 0.389, 0.248, 0.202

36
CC(=O)N[C@@H](O)ONC[C@@H](CC(=O)O)OC(=O)n1ncnn1 C9H14N6O7
O -1.3287 -0.1998 -0.5465
C -2.0557 -0.6063 1.7709
H 3.0660 -1.2129 0.9573
N 1.9030 0.0980 -0.5284
C -2.2040 0.6487 -1.0403
O 1.0163 -2.0703 -0.7890
N -2.2414 2.4192 -2.6761
H -2.8871 -1.4318 -0.0109
H -2.7710 -1.2363 2.2964
N -1.5506 1.5041 -1.9954
C -0.9983 -2.4063 0.2925
C -0.1945 2.3965 -3.2472
H 1.2954 0.5147 -1.2209
H -1.3173 -3.0885 1.0807
C -1.8957 -1.1846 0.3651
C -0.7780 -0.6208 2.5719
H 0.8548 -2.8257 1.0027
O -0.4253 -1.5495 3.2524
N -0.2583 1.4563 -2.3274
C 2.1073 0.7971 0.6050
H -1.1204 -2.9058 -0.6694
N -1.3937 2.9930 -3.4725
O 2.6229 0.3219 1.6217
O -3.3659 0.7589 -0.8062
H 2.5906 -1.4328 -1.7497
C 2.2011 -1.3069 -0.7398
H 0.9356 2.4369 -0.1843
H 1.3917 2.5695 1.5296
H 0.7107 2.6613 -3.7617
H 0.8093 0.3622 2.7856
H -2.4621 0.4006 1.7055
O -0.0848 0.5151 2.4369
C 1.7183 2.2492 0.5460
H 2.6007 2.8259 0.2697
N 0.4015 -2.0637 0.5089
O 3.1078 -1.7873 0.1669

## C=CC[C@@H](Br)CP(C)C, C7H14BrP

Rotational constants (GHz): 1.179, 0.548, 0.430

23
C=CC[C@@H](Br)CP(C)C C7H14BrP
H 1.7592 2.2180 1.4269
Br 1.6110 -2.8598 -0.4370
H -1.2846 -2.6407 -1.0323
H 0.6830 0.4974 3.0160
H 1.2046 0.1572 -0.7592
P -0.3428 1.0766 0.8547
C -0.9143 -1.6156 -0.9840
C -0.3328 0.6057 2.6316
H 1.7022 -0.2576 0.8838
H 0.2392 -1.7291 -2.8626
H -0.7187 0.2366 -3.9248
C -1.0297 -0.0656 -2.9351
H -1.7256 -0.9851 -0.6117
C -0.5153 -1.1453 -2.3479
H -0.8687 -0.3319 2.7750
H 1.0591 2.8175 -0.0909
H -1.7770 0.5395 -2.4382
H 0.3658 3.3174 1.4504
C 0.8455 -0.1938 0.2099
C 0.8302 2.4862 0.9212
H -0.1490 -1.9395 1.0000
C 0.2097 -1.5591 0.0462
H -0.8509 1.3713 3.2082